**Conformers, calculated (isolated molecules, atoms numbered as in the SMILES, hydrogens last, from a machine-learned potential, ±0.4 kJ/mol)**

**CC(=O)[C@]1(S(=O)(=O)c2nc[nH]n2)SC[C@@H]2CCCC[C@H]21**

conformer: shape | energy above the lowest (kJ/mol)
1: C1-C2-C4-S5 56°; C2-C4-S5-O6 169°; C4-S5-C8-N9 -59°; C14 on C15 equatorial; C4 on C20 equatorial | 0.00
2: C1-C2-C4-S5 65°; C2-C4-S5-O6 -64°; C4-S5-C8-N9 -64°; C14 on C15 equatorial; C4 on C20 equatorial | 1.70
3: C1-C2-C4-S5 52°; C2-C4-S5-O6 59°; C4-S5-C8-N9 -96°; C14 on C15 equatorial; C4 on C20 equatorial | 11.77
4: C1-C2-C4-S5 52°; C2-C4-S5-O6 59°; C4-S5-C8-N9 81°; C14 on C15 equatorial; C4 on C20 equatorial | 13.10

**CC(=O)[C@]1(S(=O)(=O)c2nc[nH]n2)SC[C@@H]2CCCC[C@@H]21**

1: C1-C2-C4-S5 97°; C2-C4-S5-O6 -54°; C4-S5-C8-N9 72°; C14 on C15 axial; C4 on C20 equatorial | 0.00
2: C1-C2-C4-S5 97°; C2-C4-S5-O6 -55°; C4-S5-C8-N9 -103°; C14 on C15 axial; C4 on C20 equatorial | 3.70
3: C1-C2-C4-S5 -67°; C2-C4-S5-O6 -168°; C4-S5-C8-N9 -95°; C14 on C15 axial; C4 on C20 equatorial | 10.75
4: C1-C2-C4-S5 -61°; C2-C4-S5-O6 108°; C4-S5-C8-N9 -76°; C14 on C15 axial; C4 on C20 equatorial | 12.59
5: C1-C2-C4-S5 136°; C2-C4-S5-O6 -148°; C4-S5-C8-N9 -40°; C14 on C15 axial; C4 on C20 equatorial | 18.41

**CC(=O)[C@]1(S(C)(=O)=O)[C@](O)(F)C[C@@H](O)C[C@@]1(C)S(N)(=O)=O**

1: C1-C2-C4-S5 -180°; C2-C4-S5-C6 47°; C4-C9-O10-H28 52°; C12-C13-O14-H32 63°; C15-C16-S18-N19 -67°; C2 on C4 equatorial; S5 on C4 axial; O10 on C9 equatorial; F11 on C9 axial; O14 on C13 equatorial; C17 on C16 axial; S18 on C16 equatorial; hydrogen bond O10-H···O7 1.71 Å | 0.00
2: C1-C2-C4-S5 -137°; C2-C4-S5-C6 17°; C4-C9-O10-H28 -29°; C12-C13-O14-H32 -63°; C15-C16-S18-N19 14°; C2 on C4 equatorial; S5 on C4 axial; O10 on C9 equatorial; F11 on C9 axial; O14 on C13 equatorial; C17 on C16 axial; S18 on C16 equatorial; hydrogen bond O10-H···O3 1.84 Å; hydrogen bond N19-H···O8 2.01 Å | 1.02
3: C1-C2-C4-S5 121°; C2-C4-S5-C6 33°; C4-C9-O10-H28 55°; C12-C13-O14-H32 -179°; C15-C16-S18-N19 -159°; C2 on C4 equatorial; S5 on C4 axial; O10 on C9 equatorial; F11 on C9 axial; O14 on C13 equatorial; C17 on C16 axial; S18 on C16 equatorial; hydrogen bond O10-H···O7 1.69 Å; hydrogen bond N19-H···O3 2.12 Å | 1.95
4: C1-C2-C4-S5 -91°; C2-C4-S5-C6 -58°; C4-C9-O10-H28 -52°; C12-C13-O14-H32 61°; C15-C16-S18-N19 -65°; C2 on C4 equatorial; S5 on C4 axial; O10 on C9 equatorial; F11 on C9 axial; O14 on C13 equatorial; C17 on C16 axial; S18 on C16 equatorial; hydrogen bond O10-H···O3 1.76 Å | 5.74
5: C1-C2-C4-S5 -51°; C2-C4-S5-C6 -50°; C4-C9-O10-H28 -37°; C12-C13-O14-H32 58°; C15-C16-S18-N19 -173°; hydrogen bond O10-H···O7 1.73 Å; hydrogen bond N19-H···O8 2.05 Å | 8.31

**CC(=O)[C@]1(S(C)(=O)=O)[C@@](O)(F)C[C@H](O)C[C@]1(C)S(N)(=O)=O**

1: C1-C2-C4-S5 -71°; C2-C4-S5-C6 -58°; C4-C9-O10-H28 48°; C12-C13-O14-H32 -25°; C15-C16-S18-N19 19°; C2 on C4 equatorial; S5 on C4 axial; O10 on C9 axial; F11 on C9 equatorial; O14 on C13 axial; C17 on C16 equatorial; S18 on C16 axial; hydrogen bond O10-H···O3 1.87 Å; hydrogen bond O14-H···O10 1.89 Å; hydrogen bond N19-H···O14 2.03 Å | 0.00
2: C1-C2-C4-S5 12°; C2-C4-S5-C6 54°; C4-C9-O10-H28 58°; C12-C13-O14-H32 170°; C15-C16-S18-N19 -26°; C2 on C4 axial; S5 on C4 equatorial; O10 on C9 equatorial; F11 on C9 axial; O14 on C13 equatorial; C17 on C16 axial; S18 on C16 equatorial; hydrogen bond O10-H···O7 1.80 Å; hydrogen bond N19-H···O3 2.08 Å | 7.90
3: C1-C2-C4-S5 33°; C2-C4-S5-C6 163°; C4-C9-O10-H28 56°; C12-C13-O14-H32 -67°; C15-C16-S18-N19 -90°; C2 on C4 axial; S5 on C4 equatorial; O10 on C9 equatorial; F11 on C9 axial; O14 on C13 equatorial; C17 on C16 axial; S18 on C16 equatorial; hydrogen bond O10-H···O8 1.80 Å; hydrogen bond N19-H···O7 2.12 Å | 8.03
4: C1-C2-C4-S5 -2°; C2-C4-S5-C6 174°; C4-C9-O10-H28 52°; C12-C13-O14-H32 -58°; C15-C16-S18-N19 41°; C2 on C4 axial; S5 on C4 equatorial; O10 on C9 equatorial; F11 on C9 axial; O14 on C13 equatorial; C17 on C16 axial; S18 on C16 equatorial; hydrogen bond O10-H···O8 1.76 Å | 10.55
5: C1-C2-C4-S5 -4°; C2-C4-S5-C6 -71°; C4-C9-O10-H28 -156°; C12-C13-O14-H32 179°; C15-C16-S18-N19 162°; C2 on C4 axial; S5 on C4 equatorial; O10 on C9 equatorial; F11 on C9 axial; O14 on C13 equatorial; C17 on C16 axial; S18 on C16 equatorial; hydrogen bond N19-H···O8 2.07 Å | 18.18